# Computed geometry (isolated molecules, Å, at the energy minimum)

16
C3H8BrO3P
H 1.008 -1.882 1.852
Br 0.921 -3.116 -0.307
C 1.145 -1.562 0.825
H -1.602 -0.537 -1.806
H -0.168 -1.222 -2.611
H -0.621 0.476 -2.899
H -0.112 2.649 0.358
O 0.509 0.880 1.241
C -0.600 -0.328 -2.170
P -0.079 -0.315 0.399
C -0.230 2.110 1.296
O 0.237 0.114 -1.088
O -1.471 -0.677 0.644
H 2.151 -1.187 0.672
H 0.192 2.687 2.111
H -1.281 1.908 1.484

Structure: COP(=O)(CBr)OC

23
C6H13O3P
C -0.159 -0.152 -2.486
O 0.485 1.626 1.270
H -0.805 -0.954 -2.159
H 1.696 0.051 -3.699
C 0.054 -0.466 3.516
H -0.653 0.642 -3.026
C 1.192 -0.531 -0.297
C 1.246 -0.505 -2.890
H 0.541 -1.137 4.214
O -1.287 -0.128 0.729
C -2.159 0.904 0.252
H 1.536 -1.544 -2.834
C 0.996 0.211 -1.595
H -1.911 1.852 0.721
P 0.240 0.204 1.028
H 1.264 1.258 -1.562
H -2.069 0.994 -0.829
H -1.022 -0.628 3.536
H 0.280 0.567 3.769
H 2.239 -0.511 0.011
H -3.169 0.603 0.512
O 0.571 -0.781 2.217
H 0.894 -1.576 -0.398

Structure: COP(=O)(CC1CC1)OC

20
C4H11O4P
H -1.038 -1.425 -2.297
H -0.524 -0.276 -3.550
H -1.902 -1.002 0.202
H -0.296 -0.221 2.684
H 0.454 -2.022 1.393
C -0.936 -0.910 2.123
H 0.695 -1.150 -2.582
H 1.794 3.110 0.569
H 2.524 1.521 0.227
C 1.707 2.198 -0.009
C -0.287 -0.685 -2.575
O 0.453 1.603 0.360
O 1.225 -0.830 -0.032
H 1.708 2.430 -1.072
H -1.835 -1.080 2.712
P 0.135 0.150 -0.157
C -1.323 -0.280 0.782
O -0.305 0.417 -1.656
O -0.318 -2.165 1.958
H -1.928 0.616 0.919

Structure: COP(=O)(CCO)OC

16
C3H8ClO3P
C -1.063 -1.775 -0.310
H -0.649 1.334 1.997
P -0.410 -0.096 -0.258
O -1.400 0.975 -0.316
H -0.252 -2.494 -0.361
H 0.990 1.067 2.646
O 0.599 -0.207 -1.462
H -1.716 -1.885 -1.171
Cl -2.011 -2.101 1.159
H 1.788 0.717 -2.822
O 0.545 -0.043 0.998
C 1.256 0.986 -1.917
H -0.275 -0.162 2.889
H 1.960 1.331 -1.162
H 0.522 1.760 -2.125
C 0.115 0.593 2.214

Structure: COP(=O)(CCl)OC

28
C6H17O3PSi
C -0.144 -0.063 1.040
H 2.899 2.633 -0.747
H 2.108 1.783 -2.098
H 0.626 -0.286 1.780
C -2.261 -1.300 -0.774
H 0.159 -3.210 1.801
H -0.971 3.651 0.123
H -2.554 -2.156 -1.385
O 1.924 0.875 -0.239
C -0.794 -3.003 1.311
H -1.029 0.290 1.578
C -0.512 3.454 1.089
P 0.418 1.275 0.021
H -0.122 4.370 1.517
H -3.057 -1.120 -0.049
H 0.753 -1.248 -1.941
H 3.591 1.117 -1.369
O 0.598 2.565 0.939
O -0.399 1.532 -1.169
Si -0.633 -1.616 0.069
H -2.180 -0.424 -1.418
H 1.665 -2.126 -0.711
H -1.251 3.025 1.766
C 2.672 1.660 -1.177
H -1.123 -3.921 0.821
H -1.523 -2.760 2.085
C 0.686 -2.028 -1.182
H 0.454 -2.970 -1.682

Structure: COP(=O)(C[Si](C)(C)C)OC